Geometry and vibrations, calculated (isolated molecules, Å, at the energy minimum)

Clc1ccc(-c2cccnc2[C@@H]2CO2)cc1, C13H10ClNO:

Harmonic vibrations (cm^-1): 50, 56, 67, 88, 131, 165, 217, 237, 264, 316, 342, 382, 419, 461, 480, 519, 558, 569, 615, 644, 670, 734, 748, 792, 815, 825, 846, 848, 862, 920, 966, 972, 994, 1001, 1009, 1024, 1040, 1092, 1107, 1119, 1124, 1134, 1158, 1177, 1203, 1204, 1253, 1283, 1294, 1306, 1327, 1335, 1415, 1433, 1487, 1488, 1528, 1537, 1603, 1620, 1633, 1647, 3125, 3151, 3177, 3183, 3186, 3194, 3212, 3213, 3215, 3233
Zero-point energy: 124.4 kcal/mol
Entropy at 298.15 K (vibrations below 60 cm^-1 counted as 60): 480.6 J/(mol K)
Rotational constants (GHz): 0.964, 0.265, 0.217

26
Clc1ccc(-c2cccnc2[C@@H]2CO2)cc1
C 0.6120 1.0662 0.9337
O -1.3513 2.5297 0.5191
H 0.1426 3.7483 1.4160
H 2.4391 1.1547 3.6235
Cl -2.5591 -2.6097 -3.9282
C 0.3831 -1.7736 -1.3718
H 1.4184 -2.0552 -1.2330
H -0.0694 1.8165 -1.0050
C -1.6575 -1.9390 -2.6124
H -3.2988 -0.7519 -1.9142
C -0.2038 -0.8520 -0.5013
C -0.2472 3.4417 0.4568
H -0.3329 4.1999 -0.3106
H 2.5305 -1.2991 3.2196
H -2.0136 0.2142 -0.0378
C -0.0768 2.0518 0.0526
C 1.9254 0.7146 2.7787
C 0.5702 -0.3061 0.6356
C -0.3348 -2.3181 -2.4286
C 1.2857 -1.1669 1.4677
H 0.1230 -3.0226 -3.1068
C 1.9762 -0.6550 2.5536
N 1.2697 1.5615 1.9866
C -2.2670 -1.0296 -1.7585
H 1.2742 -2.2308 1.2716
C -1.5378 -0.4895 -0.7070

Clc1ncccc1-c1ccccc1, C11H8ClN:

Harmonic vibrations (cm^-1): 50, 81, 97, 168, 232, 290, 323, 398, 410, 447, 482, 540, 571, 621, 628, 693, 710, 761, 777, 795, 820, 859, 935, 967, 989, 998, 1007, 1013, 1022, 1055, 1082, 1101, 1124, 1151, 1174, 1201, 1237, 1270, 1308, 1329, 1356, 1431, 1477, 1484, 1537, 1600, 1627, 1629, 1654, 3178, 3185, 3186, 3191, 3194, 3202, 3210, 3217
Zero-point energy: 100.2 kcal/mol
Entropy at 298.15 K (vibrations below 60 cm^-1 counted as 60): 419.3 J/(mol K)
Rotational constants (GHz): 1.336, 0.520, 0.407

21
Clc1ncccc1-c1ccccc1
H -2.8224 -2.1024 2.0781
C -1.7921 -1.8368 1.8952
C 0.8092 2.1933 -2.4193
H -0.9854 -3.1260 3.4212
H 1.0315 2.9008 -3.2054
H -0.5447 3.5076 -1.3952
C -0.7737 -2.4073 2.6416
C 0.2437 0.3637 -0.3830
C -0.0774 2.5331 -1.4046
C -1.4476 -0.9275 0.9052
C 1.1338 0.0301 -1.4057
N 0.5164 -2.1113 2.4589
C 0.8186 -1.2427 1.5135
H 1.6037 -0.9430 -1.4088
Cl 2.5071 -0.8724 1.3674
H -1.0472 1.8885 0.3988
C -0.3624 1.6208 -0.3950
C -0.1106 -0.6058 0.6773
C 1.4107 0.9385 -2.4187
H -2.2068 -0.4675 0.2874
H 2.0958 0.6663 -3.2090

Clc1ncccc1C1CCC1, C9H10ClN:

Harmonic vibrations (cm^-1): 56, 92, 144, 160, 225, 274, 329, 420, 444, 472, 518, 574, 638, 713, 765, 779, 794, 814, 902, 928, 942, 960, 964, 995, 1022, 1041, 1084, 1103, 1133, 1151, 1199, 1217, 1251, 1254, 1262, 1274, 1284, 1285, 1301, 1368, 1440, 1484, 1485, 1493, 1519, 1608, 1629, 3051, 3060, 3066, 3072, 3119, 3132, 3144, 3187, 3197, 3215
Zero-point energy: 107.3 kcal/mol
Entropy at 298.15 K (vibrations below 60 cm^-1 counted as 60): 404.1 J/(mol K)
Rotational constants (GHz): 1.455, 0.807, 0.545

21
Clc1ncccc1C1CCC1
H 2.4861 2.4748 0.2861
H 0.6774 0.9727 1.5017
H 0.1058 1.6277 -1.4351
H -2.9964 -3.2904 0.2542
H 2.5349 2.1176 -1.4507
H -3.3954 -1.2557 -1.1282
C 0.5796 0.6495 0.4631
C -1.5865 -0.3015 -0.4424
Cl 0.9618 -1.8174 2.1926
H 2.7500 -0.0035 0.5859
C 2.0007 0.3791 -0.1005
C -2.5201 -1.3306 -0.5003
N -1.2439 -2.5986 1.0748
C -2.3037 -2.4602 0.2690
C 2.0567 1.8660 -0.5078
C -0.3821 -1.6049 1.1110
C 0.5143 1.8871 -0.4585
H -1.7300 0.5955 -1.0281
C -0.4663 -0.4152 0.3726
H 0.0134 2.7772 -0.0841
H 1.9437 -0.2692 -0.9751

FC(F)(F)Oc1cccnc1-c1ccccc1, C12H8F3NO:

Harmonic vibrations (cm^-1): 35, 43, 54, 87, 108, 125, 212, 247, 295, 324, 376, 404, 412, 465, 500, 539, 542, 576, 614, 626, 640, 650, 696, 707, 744, 758, 804, 821, 857, 861, 936, 942, 965, 992, 998, 1008, 1017, 1039, 1063, 1084, 1104, 1126, 1174, 1203, 1209, 1213, 1255, 1259, 1279, 1304, 1317, 1334, 1359, 1468, 1480, 1494, 1538, 1611, 1632, 1636, 1653, 3179, 3183, 3193, 3203, 3210, 3212, 3216, 3224
Zero-point energy: 112.1 kcal/mol
Entropy at 298.15 K (vibrations below 60 cm^-1 counted as 60): 484.5 J/(mol K)
Rotational constants (GHz): 0.631, 0.441, 0.294

25
FC(F)(F)Oc1cccnc1-c1ccccc1
C 2.5999 1.5384 1.3254
C -2.7161 -0.6650 -0.7575
C -1.3437 -0.6232 -0.5924
C -2.7564 1.5812 0.0209
H -4.5207 0.4934 -0.5548
C 0.7582 0.6563 0.0338
F -0.0448 -2.2185 1.1937
H 0.5242 1.8502 1.7926
C 1.2350 1.3935 1.1196
H -3.1844 -1.5713 -1.1114
H 2.9576 2.1013 2.1758
F -1.6847 -3.2706 0.3030
H 4.5673 1.0790 0.5958
C -3.4471 0.4707 -0.4461
C 1.6696 0.0849 -0.8562
O -0.5933 -1.7565 -0.9171
H 1.3166 -0.4720 -1.7110
C 3.5043 0.9633 0.4383
C -0.7067 0.5402 -0.1487
H -3.2871 2.4851 0.2891
N -1.4333 1.6229 0.1643
C 3.0356 0.2448 -0.6555
C -0.5042 -2.7013 0.0439
H 3.7333 -0.1926 -1.3554
F 0.3207 -3.6341 -0.3902

FC(F)(F)Oc1cccnc1C(F)(F)F, C7H3F6NO:

Harmonic vibrations (cm^-1): 13, 51, 68, 107, 125, 181, 215, 280, 305, 352, 390, 434, 449, 479, 538, 540, 589, 609, 626, 627, 682, 722, 788, 790, 815, 839, 946, 949, 1000, 1080, 1104, 1159, 1189, 1215, 1218, 1237, 1252, 1290, 1323, 1334, 1359, 1494, 1505, 1634, 1641, 3195, 3215, 3243
Zero-point energy: 64.6 kcal/mol
Entropy at 298.15 K (vibrations below 60 cm^-1 counted as 60): 462.7 J/(mol K)
Rotational constants (GHz): 0.863, 0.498, 0.355

18
FC(F)(F)Oc1cccnc1C(F)(F)F
H 2.7103 -1.8369 -1.5187
F -2.4345 -0.4588 -1.4691
C 2.0729 -0.9359 0.3300
H 1.1423 0.0570 1.9916
C 1.9371 -1.2841 -1.0046
C -1.2215 1.1972 1.9499
C -1.3160 0.0557 -1.9924
N 0.8634 -0.9650 -1.7286
F -1.1943 -0.4105 -3.2232
F -1.1626 0.1668 2.7921
H 2.9592 -1.2138 0.8802
C 1.0575 -0.2237 0.9547
F -1.4834 1.3808 -2.0712
O -1.1522 0.8072 0.6576
F -2.3716 1.8107 2.1120
C -0.1097 -0.2881 -1.1384
C -0.0576 0.1053 0.2010
F -0.2392 2.0361 2.2770

FC(F)(F)Oc1cccnc1Cc1ccccc1, C13H10F3NO:

Harmonic vibrations (cm^-1): 16, 37, 47, 52, 75, 109, 164, 187, 238, 306, 319, 360, 408, 410, 456, 463, 479, 515, 545, 579, 616, 628, 632, 649, 698, 710, 748, 768, 801, 827, 843, 861, 874, 921, 936, 950, 959, 989, 997, 1006, 1019, 1050, 1080, 1099, 1123, 1172, 1179, 1200, 1203, 1206, 1225, 1256, 1268, 1278, 1301, 1306, 1334, 1345, 1369, 1477, 1485, 1492, 1494, 1533, 1622, 1634, 1640, 1654, 3065, 3120, 3172, 3174, 3183, 3186, 3195, 3207, 3211, 3231
Zero-point energy: 130.0 kcal/mol
Entropy at 298.15 K (vibrations below 60 cm^-1 counted as 60): 510.0 J/(mol K)
Rotational constants (GHz): 0.567, 0.412, 0.283

28
FC(F)(F)Oc1cccnc1Cc1ccccc1
H 1.5805 2.0661 -0.8220
H -1.0481 -2.3955 -2.5758
C -0.3456 1.7014 1.2099
C 0.3517 0.5122 -1.5108
C 0.0755 -0.8538 -1.5941
O 0.8334 -1.6914 -0.7765
C -1.2050 0.9321 -3.1447
C 0.8209 1.0063 0.8874
H -2.2610 -0.7279 -4.0043
H -1.7035 1.6800 -3.7464
C 0.1716 -2.5418 0.0367
F -0.3332 -3.5884 -0.6278
C -0.2183 0.9066 3.4815
F -0.8368 -1.9606 0.6735
H -1.7672 2.1937 2.7351
H -0.8501 2.2758 0.4432
H 2.3598 -0.2844 1.6328
C 1.3560 1.0428 -0.5256
C 1.4608 0.2663 1.8774
H -0.6236 0.8639 4.4825
C -0.8524 -1.3376 -2.4958
C 0.9455 0.2156 3.1690
C -0.8621 1.6522 2.4980
N -0.2881 1.3897 -2.2864
F 1.0349 -3.0034 0.9209
H 2.2739 0.4583 -0.5774
C -1.5196 -0.4103 -3.2867
H 1.4501 -0.3678 3.9263